Reaction enthalpies from bond strengths, computed (isolated molecules, 298.15 K, bond dissociation enthalpies in kcal/mol, from a machine-learned potential, ±0.5 kcal/mol)

O=C1CCC(CF)N1 + water (O) -> O=C1CCC(CO)N1 + hydrogen fluoride (F): ΔH 0.2 kcal/mol
  broken: C-F in O=C1CCC(CF)N1 112.9, O-H in water (O) 118.6
  formed: C-O in O=C1CCC(CO)N1 95.0, F-H in hydrogen fluoride (F) 136.3